**Electron affinities of radicals (computed, isolated molecules, 298.15 K, from a machine-learned potential, ±0.03 eV)**

radical: anion, electron affinity (eV)
- N#C[CH]C=CC=CCc1ccccc1: N#C[CH-]C=CC=CCc1ccccc1, 1.897